**Calculated vibrations of COc1ccc([C@@H]2C=CCC[C@@H]2B(O)O)cc1, C13H17BO3 (gas phase, harmonic)**

Frequencies (harmonic, cm-1): 33, 43, 58, 71, 93, 132, 137, 174, 206, 228, 263, 279, 310, 334, 379, 409, 429, 454, 480, 499, 520, 533, 545, 561, 610, 643, 667, 683, 725, 749, 781, 817, 829, 845, 860, 884, 927, 957, 980, 983, 984, 997, 1026, 1031, 1037, 1057, 1076, 1084, 1104, 1128, 1167, 1183, 1183, 1197, 1212, 1221, 1223, 1277, 1283, 1293, 1324, 1327, 1337, 1363, 1372, 1379, 1397, 1424, 1433, 1454, 1479, 1483, 1504, 1506, 1518, 1551, 1626, 1661, 1702, 3001, 3012, 3014, 3020, 3036, 3056, 3063, 3087, 3146, 3157, 3168, 3178, 3182, 3204, 3216, 3848, 3880
Zero-point energy: 748 kJ/mol
Entropy at 298.15 K (vibrations below 60 cm^-1 counted as 60): 529.1 J/(mol K)
Rotational constants (GHz): 0.728, 0.311, 0.260